Computed bonds broken and formed (isolated molecules, 298.15 K, bond dissociation enthalpies in kcal/mol, ±0.5 kcal/mol)

CP(C)c1cccc(Cl)c1 + C -> Cc1cccc(P(C)C)c1 + Cl: ΔH -4.4 kcal/mol
  broken: C-Cl in CP(C)c1cccc(Cl)c1 96.6, C-H in C 104.7
  formed: C-C in Cc1cccc(P(C)C)c1 102.7, Cl-H in Cl 103.0

NCNC(=O)NCCO + N -> NC(=O)NCCO + NCN: ΔH 5.5 kcal/mol
  broken: C-N in NCNC(=O)NCCO 95.7, N-H in N 107.2
  formed: C-N in NC(=O)NCCO 97.6, N-H in NCN 99.8